# Electron affinities of radicals (computed, isolated molecules, 298.15 K, from a machine-learned potential, ±2 kJ/mol)

radical,anion,electron affinity (kJ/mol)
C=CC=CC(=O)[C](C)C,C=CC=CC(=O)[C-](C)C,169
O=C(F)[C]1CC1,O=C(F)[C-]1CC1,214
CC(=O)[CH]N=CC(N)=O,CC(=O)[CH-]N=CC(N)=O,250
[CH2]C(=O)NC(=O)CC=O,[CH2-]C(=O)NC(=O)CC=O,250
[CH2]C(=O)CN=CC(N)=O,[CH2-]C(=O)CN=CC(N)=O,255
NCC([O])C(O)C1CC1,NCC([O-])C(O)C1CC1,255
CC(=O)c1cscc1[S],CC(=O)c1cscc1[S-],257
NCC(O)C([O])C1CC1,NCC(O)C([O-])C1CC1,259
CC(=O)CN=CC([NH])=O,CC(=O)CN=CC([NH-])=O,318
[NH]C(=O)C=S,[NH-]C(=O)C=S,322
CC(=O)NC(=O)[CH]C=O,CC(=O)NC(=O)[CH-]C=O,328
CC(=O)[N]C(=O)CC=O,CC(=O)[N-]C(=O)CC=O,374